Tautomers (calculated, gas phase, 298.15 K, ±0.4 kcal/mol):

tautomer A: tautomer B; ΔH (A to B) (kcal/mol); ΔG (A to B) (kcal/mol)
NCC=CCC(=O)CN: NCCC=CC(=O)CN; -2.4; -2.4
N=CC(O)CC=CCN: NCCC=CC(=O)CN; -9.3; -10.2
NC=C(O)CC=CCN: NCCC=CC(=O)CN; -9.3; -10.0
N=CC(O)C=CCCN: NCCC=CC(=O)CN; -9.5; -10.6